# Calculated bond strengths (gas phase, 298.15 K, some bonds left out, from a machine-learned potential, ±0.5 kcal/mol)

## N#Cc1ccc(CCC(Br)C(F)(F)F)cc1

bond	radicals formed	bond dissociation enthalpy (kcal/mol)
C-C	[C]#N + FC(F)(F)C(Br)CCc1cc[c]cc1	133.7
C-C	N#Cc1cc[c]cc1 + [CH2]CC(Br)C(F)(F)F	104.6
C-C	[CH2]c1ccc(C#N)cc1 + [CH2]C(Br)C(F)(F)F	76.7
C-C	[CH2]Cc1ccc(C#N)cc1 + FC(F)(F)[CH]Br	92.0
C-Br	N#Cc1ccc(CC[CH]C(F)(F)F)cc1 + [Br] (bromine atom)	69.0
C-C	N#Cc1ccc(CC[CH]Br)cc1 + F[C](F)F	95.4
C-F	N#Cc1ccc(CCC(Br)[C](F)F)cc1 + [F] (fluorine atom)	123.8
C-H	N#Cc1[c]cc(CCC(Br)C(F)(F)F)cc1 + [H] (hydrogen atom)	114.5
C-H	N#Cc1c[c]c(CCC(Br)C(F)(F)F)cc1 + [H] (hydrogen atom)	113.2
C-H	N#Cc1ccc([CH]CC(Br)C(F)(F)F)cc1 + [H] (hydrogen atom)	89.6
C-H	N#Cc1ccc(C[CH]C(Br)C(F)(F)F)cc1 + [H] (hydrogen atom)	97.7
C-H	N#Cc1ccc(CC[C](Br)C(F)(F)F)cc1 + [H] (hydrogen atom)	98.9

## C=CC1CC(Br)OC1=O

bond	radicals formed	bond dissociation enthalpy (kcal/mol)
C-C	[CH]=C (vinyl radical) + O=C1[CH]CC(Br)O1	95.7
C-Br	C=CC1C[CH]OC1=O + [Br] (bromine atom)	69.0
C-H	[CH]=CC1CC(Br)OC1=O + [H] (hydrogen atom)	111.0
C-H	C=[C]C1CC(Br)OC1=O + [H] (hydrogen atom)	109.0
C-H	C=C[C]1CC(Br)OC1=O + [H] (hydrogen atom)	80.3
C-H	C=CC1[CH]C(Br)OC1=O + [H] (hydrogen atom)	98.4
C-H	C=CC1C[C](Br)OC1=O + [H] (hydrogen atom)	98.5

## O=C1OC(F)CC1S

bond	radicals formed	bond dissociation enthalpy (kcal/mol)
C-F	O=C1O[CH]CC1S + [F] (fluorine atom)	117.6
C-S	O=C1[CH]CC(F)O1 + [SH] (sulfanyl radical)	67.9
C-H	O=C1O[C](F)CC1S + [H] (hydrogen atom)	102.3
C-H	O=C1OC(F)[CH]C1S + [H] (hydrogen atom)	100.8
C-H	O=C1OC(F)C[C]1S + [H] (hydrogen atom)	83.7
S-H	O=C1OC(F)CC1[S] + [H] (hydrogen atom)	89.1

## C[Si](C)(C)CC(O)C=O

bond	radicals formed	bond dissociation enthalpy (kcal/mol)
C-Si	[CH3] (methyl radical) + C[Si](C)CC(O)C=O	92.8
C-Si	C[Si](C)C + [CH2]C(O)C=O	92.1
C-C	[CH2][Si](C)(C)C + O=C[CH]O	69.3
C-O	C[Si](C)(C)C[CH]C=O + [OH] (hydroxyl radical)	83.6
C-C	C[Si](C)(C)C[CH]O + [CH]=O (formyl radical)	81.1
C-H	[CH2][Si](C)(C)CC(O)C=O + [H] (hydrogen atom)	101.3
C-H	C[Si](C)(C)[CH]C(O)C=O + [H] (hydrogen atom)	97.5
C-H	C[Si](C)(C)C[C](O)C=O + [H] (hydrogen atom)	74.4
O-H	C[Si](C)(C)CC([O])C=O + [H] (hydrogen atom)	108.1
C-H	C[Si](C)(C)CC(O)[C]=O + [H] (hydrogen atom)	91.7

## N#Cc1ccc(CO[SiH2]Br)cc1

bond	radicals formed	bond dissociation enthalpy (kcal/mol)
C-C	[C]#N + Br[SiH2]OCc1cc[c]cc1	133.3
C-C	N#Cc1cc[c]cc1 + [CH2]O[SiH2]Br	101.2
C-O	[CH2]c1ccc(C#N)cc1 + [O][SiH2]Br	84.2
O-Si	N#Cc1ccc(C[O])cc1 + [SiH2]Br	116.2
Br-Si	N#Cc1ccc(CO[SiH2])cc1 + [Br] (bromine atom)	99.0
C-H	N#Cc1[c]cc(CO[SiH2]Br)cc1 + [H] (hydrogen atom)	114.6
C-H	N#Cc1c[c]c(CO[SiH2]Br)cc1 + [H] (hydrogen atom)	113.8
C-H	N#Cc1ccc([CH]O[SiH2]Br)cc1 + [H] (hydrogen atom)	83.4
Si-H	N#Cc1ccc(CO[SiH]Br)cc1 + [H] (hydrogen atom)	92.6

## NC#CCP(CC(N)=O)c1c(NN)nc2nnsc2c1N

bond	radicals formed	bond dissociation enthalpy (kcal/mol)
C-N	[NH2] (amino radical) + [C]#CCP(CC(N)=O)c1c(NN)nc2nnsc2c1N	119.9
C-C	[C]#CN + [CH2]P(CC(N)=O)c1c(NN)nc2nnsc2c1N	101.9
C-P	[CH2]C#CN + NNc1nc2nnsc2c(N)c1[P]CC(N)=O	56.9
C-P	NC#CC[P]c1c(NN)nc2nnsc2c1N + [CH2]C(N)=O	68.8
C-C	[CH2]P(CC#CN)c1c(NN)nc2nnsc2c1N + N[C]=O	79.9
C-N	NC#CCP(C[C]=O)c1c(NN)nc2nnsc2c1N + [NH2] (amino radical)	102.4
C-P	NC#CC[P]CC(N)=O + NNc1[c]c(N)c2snnc2n1	88.8
C-N	NC#CCP(CC(N)=O)c1[c]nc2nnsc2c1N + [NH]N	84.1
N-N	[NH]c1nc2nnsc2c(N)c1P(CC#CN)CC(N)=O + [NH2] (amino radical)	62.3
C-N	NC#CCP(CC(N)=O)c1[c]c2snnc2nc1NN + [NH2] (amino radical)	104.9
C-H	NC#C[CH]P(CC(N)=O)c1c(NN)nc2nnsc2c1N + [H] (hydrogen atom)	85.3
C-H	NC#CCP([CH]C(N)=O)c1c(NN)nc2nnsc2c1N + [H] (hydrogen atom)	90.3
N-H	[NH]C(=O)CP(CC#CN)c1c(NN)nc2nnsc2c1N + [H] (hydrogen atom)	114.8
N-H	NC#CCP(CC(N)=O)c1c([N]N)nc2nnsc2c1N + [H] (hydrogen atom)	76.1
N-H	[NH]Nc1nc2nnsc2c(N)c1P(CC#CN)CC(N)=O + [H] (hydrogen atom)	82.5
N-H	[NH]c1c(P(CC#CN)CC(N)=O)c(NN)nc2nnsc12 + [H] (hydrogen atom)	97.2